## Computed conformers (isolated molecules, atoms numbered as in the SMILES, hydrogens last, ±0.4 kJ/mol)

### COC[C@@H]1CC[C@@H](S(C)(=O)=O)CC1

conformer	shape	energy above the lowest (kJ/mol)
1	C1-O2-C3-C4 180°; O2-C3-C4-C5 -177°; C6-C7-S8-C9 -176°; C3 on C4 equatorial; S8 on C7 equatorial	0.0
2	C1-O2-C3-C4 180°; O2-C3-C4-C5 61°; C6-C7-S8-C9 -63°; C3 on C4 equatorial; S8 on C7 equatorial	0.3
3	C1-O2-C3-C4 -180°; O2-C3-C4-C5 -176°; C6-C7-S8-C9 -62°; C3 on C4 equatorial; S8 on C7 equatorial	0.8
4	C1-O2-C3-C4 180°; O2-C3-C4-C5 -62°; C6-C7-S8-C9 63°; C3 on C4 equatorial; S8 on C7 equatorial	0.8
5	C1-O2-C3-C4 -180°; O2-C3-C4-C5 62°; C6-C7-S8-C9 63°; C3 on C4 equatorial; S8 on C7 equatorial	1.8

### CC[C@H]1C=C1[Si](C)(C)C

conformer	shape	energy above the lowest (kJ/mol)
1	C1-C2-C3-C4 -147°; C4-C5-Si6-C7 -21°	0.0
2	C1-C2-C3-C4 87°; C4-C5-Si6-C7 -118°	0.9

### O=C(CN1CCC[C@H](CO)C1)[C@H]1CCCN1

conformer	shape	energy above the lowest (kJ/mol)
1	O1-C2-C3-N4 -152°; C2-C3-N4-C5 -164°; C7-C8-C9-O10 179°; C8-C9-O10-H28 -65°; O1-C2-C12-C13 -107°; C3 on N4 equatorial; C9 on C8 equatorial; hydrogen bond N16-H···O1 2.12 Å	0.0
2	O1-C2-C3-N4 -149°; C2-C3-N4-C5 -166°; C7-C8-C9-O10 62°; C8-C9-O10-H28 -70°; O1-C2-C12-C13 -107°; C3 on N4 equatorial; C9 on C8 equatorial; hydrogen bond N16-H···O1 2.12 Å	2.4
3	O1-C2-C3-N4 12°; C2-C3-N4-C5 -74°; C7-C8-C9-O10 177°; C8-C9-O10-H28 -178°; O1-C2-C12-C13 -97°; C3 on N4 equatorial; C9 on C8 equatorial; hydrogen bond N16-H···O1 2.15 Å	5.1
4	O1-C2-C3-N4 11°; C2-C3-N4-C5 -168°; C7-C8-C9-O10 62°; C8-C9-O10-H28 -66°; O1-C2-C12-C13 -96°; C3 on N4 equatorial; C9 on C8 equatorial; hydrogen bond N16-H···O1 2.16 Å	7.7
5	O1-C2-C3-N4 -133°; C2-C3-N4-C5 74°; C7-C8-C9-O10 176°; C8-C9-O10-H28 -66°; O1-C2-C12-C13 -12°; C3 on N4 equatorial; C9 on C8 axial	10.4